(AgI)4 clusters by shape (machine-learned potential, ±0.017 eV), calculated

| shape | neighbours per atom | length × width × height (Å) | energy above the lowest (eV) |
| --- | --- | --- | --- |
| flat ring | 2.0 | 6.1 × 5.1 × 0.1 | 0.13 |
| cube | 3.0 | 3.4 × 3.4 × 3.3 | 0.37 |
| puckered ring | 2.0 | 4.4 × 4.4 × 3.0 | 0.00 |

Lowest (Å):
8
Ag4I4
I      -0.382     -2.036      2.617
Ag     -1.137     -2.258      0.120
I      -1.976      2.529     -1.131
I      -1.917     -2.559     -2.364
Ag      1.229     -0.654      1.084
I       2.881      0.702     -0.429
Ag      0.442      1.583     -0.785
Ag     -1.934     -0.018     -1.733

* * *

(BaO)6 clusters by shape (machine-learned potential, ±1.7 kJ/mol)

{"shape": "flat sheet", "neighbours per atom": "2.7", "length × width × height (Å)": "12.1 × 2.8 × 0.0", "energy above the lowest (kJ/mol)": "346"}
{"shape": "puckered ring", "neighbours per atom": "2.0", "length × width × height (Å)": "7.8 × 7.5 × 2.2", "energy above the lowest (kJ/mol)": "562"}
{"shape": "six-sided drum", "neighbours per atom": "3.0", "length × width × height (Å)": "5.0 × 4.4 × 2.7", "energy above the lowest (kJ/mol)": "21"}
{"shape": "block of 2 × 2 × 3 atoms", "neighbours per atom": "3.3", "length × width × height (Å)": "5.0 × 2.9 × 2.8", "energy above the lowest (kJ/mol)": "0"}

Lowest (Å):
O (1.05, -0.50, 1.75); Ba (-0.64, 1.15, 1.92); Ba (-2.43, -0.42, -2.53); Ba (0.96, -0.82, -3.76); Ba (0.18, -1.71, -0.27); O (1.70, -0.02, -1.48); Ba (2.75, 0.75, 0.69); Ba (0.14, 2.04, -1.58); O (-0.73, 0.83, -3.60); O (1.02, 2.37, 0.76); O (-0.71, -2.04, -2.60); O (-1.38, 0.35, -0.36)

* * *

(RbF)12 clusters by shape (from a machine-learned potential, ±0.4 kcal/mol)

| shape | neighbours per atom | length × width × height (Å) | energy above the lowest of the shapes tried (kcal/mol) |
| --- | --- | --- | --- |
| hollow cage | 3.0 | 7.8 × 7.5 × 6.7 | 31.4 |
| block of 2 × 2 × 6 atoms | 3.7 | 13.3 × 2.9 × 2.9 | 8.9 |
| stack of 4 rings of 6 atoms | 3.5 | 8.1 × 5.5 × 4.8 | 10.0 |
| block of 2 × 3 × 4 atoms | 3.8 | 8.2 × 5.5 × 3.0 | 0.0 |
| stack of 3 rings of 8 atoms | 3.3 | 6.6 × 6.5 × 5.4 | 23.6 |
| stack of 2 rings of 12 atoms | 3.0 | 9.8 × 9.7 × 2.8 | 50.7 |

Lowest (Å):
atom,x,y,z
Rb,0.073,0.175,0.242
F,0.149,0.109,2.863
Rb,0.001,0.053,5.568
F,0.248,0.191,8.177
F,0.123,2.810,0.189
Rb,0.020,2.812,2.913
F,0.075,2.805,5.630
Rb,-0.025,2.808,8.359
Rb,0.078,5.446,0.237
F,0.147,5.514,2.858
Rb,-0.010,5.555,5.564
F,0.236,5.427,8.173
F,2.608,0.189,0.311
Rb,2.853,0.056,2.920
F,2.706,0.104,5.624
Rb,2.783,0.177,8.245
Rb,2.883,2.807,0.132
F,2.779,2.810,2.859
Rb,2.836,2.808,5.574
F,2.733,2.813,8.298
F,2.613,5.425,0.309
Rb,2.851,5.565,2.919
F,2.696,5.510,5.622
Rb,2.771,5.450,8.241

* * *

(RbF)16 clusters by shape (from a machine-learned potential, ±0.017 eV)

| shape | neighbours per atom | length × width × height (Å) | energy above the lowest of the shapes tried (eV) |
| --- | --- | --- | --- |
| hollow cage | 3.0 | 9.0 × 8.2 × 8.2 | 2.46 |
| block of 2 × 4 × 4 atoms | 4.0 | 8.3 × 8.2 × 2.9 | 0.00 |
| stack of 4 rings of 8 atoms | 3.5 | 8.1 × 6.6 × 6.6 | 1.37 |

Lowest (Å):
atom,x,y,z
Rb,0.061,0.236,0.229
F,0.120,0.192,2.851
Rb,-0.015,0.133,5.559
F,0.213,0.303,8.174
F,0.109,2.859,0.175
Rb,-0.020,2.901,2.885
F,0.077,2.855,5.621
Rb,-0.005,2.918,8.347
Rb,-0.016,5.570,0.117
F,0.084,5.635,2.838
Rb,-0.010,5.588,5.572
F,0.121,5.626,8.282
F,0.205,8.186,0.284
Rb,-0.009,8.358,2.901
F,0.119,8.298,5.608
Rb,0.055,8.247,8.230
F,2.601,0.301,0.287
Rb,2.825,0.130,2.903
F,2.690,0.195,5.609
Rb,2.753,0.242,8.230
Rb,2.813,2.917,0.109
F,2.740,2.854,2.834
Rb,2.838,2.903,5.570
F,2.699,2.865,8.278
F,2.689,5.625,0.177
Rb,2.846,5.589,2.886
F,2.749,5.640,5.623
Rb,2.826,5.576,8.347
Rb,2.745,8.246,0.224
F,2.695,8.298,2.847
Rb,2.823,8.366,5.558
F,2.595,8.190,8.172

* * *

(TlF)14 clusters by shape (machine-learned potential, ±0.4 kcal/mol)

shape,neighbours per atom,length × width × height (Å),energy above the lowest of the shapes tried (kcal/mol)
hollow cage,3.0,8.7 × 7.0 × 6.5,9.1
irregular,2.9,8.7 × 6.8 × 6.0,0.0

Lowest (Å):
28
Tl14F14
F      -0.362      0.895     -4.475
Tl      0.796      2.489     -2.978
Tl     -2.598      0.744     -3.607
F      -1.472      2.301     -2.177
Tl      1.504     -0.424     -5.031
F       1.919      0.169     -2.594
F      -1.997     -0.959     -2.007
F       0.572     -2.250     -3.877
Tl     -1.431     -3.127     -2.887
Tl     -1.415      3.286     -0.021
Tl     -3.105     -0.875      0.184
F      -2.435      1.337      0.918
Tl      2.841      0.845     -0.381
F       0.941      2.420     -0.216
Tl      2.279     -2.378     -2.085
F       2.079     -1.361      0.458
F       0.231     -3.253     -1.164
F      -1.422     -1.999      1.517
Tl      0.585     -3.256      1.179
Tl     -2.710      2.190      3.172
Tl     -1.406     -2.071      3.943
F      -1.641      0.284      4.096
Tl      1.687      3.450      1.913
F      -0.350      2.718      2.909
Tl      3.063     -1.068      2.720
F       2.289      1.193      2.478
F       0.873     -1.278      3.634
Tl      0.651      1.069      4.550

* * *

AgBr clusters by size (errors not measured)

| units | neighbours per atom | mean bond (Å) | binding energy per unit, from single units (eV) |
| --- | --- | --- | --- |
| 2 | 2.0 | 2.58 | 0.98 |
| 3 | 2.0 | 2.48 | 1.56 |
| 4 | 2.0 | 2.46 | 1.62 |
| 5 | 2.0 | 2.46 | 1.62 |
| 6 | 3.0 | 2.70 | 1.75 |
| 8 | 3.0 | 2.67 | 1.76 |